Isomers, calculated (isolated molecules, 298.15 K):

C6H8ClF3O (±2 kJ/mol)

| isomer | relative enthalpy (kJ/mol) |
| --- | --- |
| CC(=O)[C@H](Cl)CCC(F)(F)F | 0.0 |
| CC(=O)CC[C@H](Cl)C(F)(F)F | 4.8 |
| FC(F)(F)[C@H]1CCC[C@H](Cl)O1 | 14.8 |
| C=CC[C@H](Cl)COC(F)(F)F | 78.8 |
| FC(F)(F)OC[C@H](Cl)C1CC1 | 103.1 |
| FC(F)(F)[C@H](Cl)CC[C@H]1CO1 | 130.0 |

C8H10O2S (±0.9 kJ/mol)

| isomer | relative enthalpy (kJ/mol) |
| --- | --- |
| CS/C=C/C=C/C=C/C(=O)O | 0.0 |
| CS/C=C/C=C/C=C\C(=O)O | 5.7 |
| CS/C=C/C=C\C=C\C(=O)O | 6.5 |
| CS/C=C/C=C\C=C/C(=O)O | 14.2 |